## Calculated reaction enthalpies from bond strengths (gas phase, 298.15 K, bond dissociation enthalpies in kJ/mol, machine-learned potential, ±3 kJ/mol)

CC(C)COc1cccc(C(C)(C)C)c1 + hydrogen chloride (Cl) -> CC(C)CCl + CC(C)(C)c1cccc(O)c1; broken C-O in CC(C)COc1cccc(C(C)(C)C)c1 282, Cl-H in hydrogen chloride (Cl) 431; formed C-Cl in CC(C)CCl 358, O-H in CC(C)(C)c1cccc(O)c1 363; ΔH 713 - 721 = -8 kJ/mol

CC(C)COc1cccc(C(C)C)c1 + water (O) -> methanol (CO) + CCCOc1cccc(C(C)C)c1; broken C-C in CC(C)COc1cccc(C(C)C)c1 376, O-H in water (O) 496; formed C-O in methanol (CO) 384, C-H in CCCOc1cccc(C(C)C)c1 419; ΔH 872 - 803 = 69 kJ/mol

CC(C)COc1cccc(C(F)(F)F)c1 + hydrogen chloride (Cl) -> CC(C)CCl + Oc1cccc(C(F)(F)F)c1; broken C-O in CC(C)COc1cccc(C(F)(F)F)c1 294, Cl-H in hydrogen chloride (Cl) 431; formed C-Cl in CC(C)CCl 358, O-H in Oc1cccc(C(F)(F)F)c1 374; ΔH 725 - 732 = -7 kJ/mol